# Electron affinities of radicals, computed (isolated molecules, 298.15 K, machine-learned potential, ±0.4 kcal/mol)

radical	anion	electron affinity (kcal/mol)
C=C([S])C1CO1	C=C([S-])C1CO1	55.5